# Geometry of CC(=O)c1nc(C(N)=O)cn1C(=O)c1nnc(O)[nH]1, C9H8N6O4 (computed, isolated molecules, Å, at the energy minimum)

27
CC(=O)c1nc(C(N)=O)cn1C(=O)c1nnc(O)[nH]1 C9H8N6O4
O -5.238 -0.820 0.935
O -1.588 0.215 -2.558
O 3.329 2.940 -1.924
H 0.731 -1.233 2.641
O -0.416 -2.280 0.046
C 0.425 -1.590 0.586
C 2.118 1.197 -0.894
C 3.308 2.056 -1.087
C 0.947 1.269 -1.593
N 2.060 0.192 0.047
H 4.240 1.024 0.414
H 5.175 2.304 -0.318
N -3.445 -0.457 -0.507
C -1.222 0.125 -1.415
H -3.882 -0.689 -1.382
N 0.138 0.296 -1.056
H 0.823 -2.948 2.164
N -1.934 0.169 0.964
N 4.335 1.761 -0.259
C -3.974 -0.467 0.732
H -5.400 -0.759 1.883
N -3.105 -0.096 1.638
C 0.866 -0.331 -0.064
C -2.155 -0.058 -0.304
H 0.618 1.925 -2.376
C 1.085 -1.933 1.883
H 2.162 -1.811 1.802

Rotational constants (GHz): 0.802, 0.221, 0.194